# Deprotonation enthalpies, calculated (isolated molecules, 298.15 K, ±2 kJ/mol)

## C=CCCCC(Br)S(C)(=O)=O

| ion formed | atom | deprotonation enthalpy (kJ/mol) |
| --- | --- | --- |
| C=CCCC[C-](Br)S(C)(=O)=O | C | 1490.9 |
| C=CCCCC(Br)S([CH2-])(=O)=O | C | 1496.7 |

## CC#CC(Br)CCN

| ion formed | atom | deprotonation enthalpy (kJ/mol) |
| --- | --- | --- |
| CC#CC(Br)CC[NH-] | N | 1623.0 |

## CC#CC(Br)CCOC(C)=O

| ion formed | atom | deprotonation enthalpy (kJ/mol) |
| --- | --- | --- |
| [CH2-]C(=O)OCCC(Br)C#CC | C | 1531.1 |

## CC(=O)C(Br)CCC1CC1

| ion formed | atom | deprotonation enthalpy (kJ/mol) |
| --- | --- | --- |
| [CH2-]C(=O)C(Br)CCC1CC1 | C | 1491.7 |
| CC(=O)[C-](Br)CCC1CC1 | C | 1493.6 |

## CC(=O)C(Br)CCc1ccc(C(F)(F)F)cc1

| ion formed | atom | deprotonation enthalpy (kJ/mol) |
| --- | --- | --- |
| [CH2-]C(=O)C(Br)CCc1ccc(C(F)(F)F)cc1 | C | 1465.4 |
| CC(=O)[C-](Br)CCc1ccc(C(F)(F)F)cc1 | C | 1467.0 |